## Computed conformers (isolated molecules, atoms numbered as in the SMILES, hydrogens last, ±0.1 kcal/mol)

### COC(=O)[C@@H]1C[C@H]1/C=C\CC(C)=O

conformer: shape | ΔE (kcal/mol)
1: C1-O2-C3-O4 0°; O2-C3-C5-C6 -151°; C6-C7-C8-C9 -160°; C8-C9-C10-C11 -97°; C9-C10-C11-C12 77° | 0.00
2: C1-O2-C3-O4 0°; O2-C3-C5-C6 -150°; C6-C7-C8-C9 -153°; C8-C9-C10-C11 148°; C9-C10-C11-C12 -175° | 0.92
3: C1-O2-C3-O4 0°; O2-C3-C5-C6 -148°; C6-C7-C8-C9 -151°; C8-C9-C10-C11 180°; C9-C10-C11-C12 170° | 0.98
4: C1-O2-C3-O4 0°; O2-C3-C5-C6 -149°; C6-C7-C8-C9 135°; C8-C9-C10-C11 106°; C9-C10-C11-C12 -79° | 1.88
5: C1-O2-C3-O4 6°; O2-C3-C5-C6 -155°; C6-C7-C8-C9 136°; C8-C9-C10-C11 59°; C9-C10-C11-C12 49° | 2.04

### COC(=O)[C@@H]1C[C@@H]1/C=C/CCl

1: C1-O2-C3-O4 0°; O2-C3-C5-C6 -163°; C6-C7-C8-C9 149°; C8-C9-C10-Cl11 -117° | 0.00
2: C1-O2-C3-O4 0°; O2-C3-C5-C6 -160°; C6-C7-C8-C9 148°; C8-C9-C10-Cl11 117° | 0.03
3: C1-O2-C3-O4 0°; O2-C3-C5-C6 -162°; C6-C7-C8-C9 150°; C8-C9-C10-Cl11 118° | 0.05
4: C1-O2-C3-O4 2°; O2-C3-C5-C6 177°; C6-C7-C8-C9 -1°; C8-C9-C10-Cl11 110° | 2.38
5: C1-O2-C3-O4 -1°; O2-C3-C5-C6 -165°; C6-C7-C8-C9 -142°; C8-C9-C10-Cl11 121° | 3.15